Conformers (computed, gas phase, atoms numbered as in the SMILES, hydrogens last, machine-learned potential, ±0.004 eV)

CN[C@@H](SC)N(C)[C@@H]1CN[C@@H]2C[C@H](OC)[C@](O)(SC)[C@@H]12

| conformer | shape | energy above the lowest (eV) |
| --- | --- | --- |
| 1 | C1-N2-C3-S4 63°; N2-C3-S4-C5 -104°; N2-C3-N6-C7 163°; C3-N6-C8-C9 -168°; C12-C13-O14-C15 -41°; hydrogen bond O17-H···N2 1.94 Å | 0.000 |
| 2 | C1-N2-C3-S4 179°; N2-C3-S4-C5 -66°; N2-C3-N6-C7 -57°; C3-N6-C8-C9 -131°; C12-C13-O14-C15 -38° | 0.050 |
| 3 | C1-N2-C3-S4 167°; N2-C3-S4-C5 -140°; N2-C3-N6-C7 -58°; C3-N6-C8-C9 77°; C12-C13-O14-C15 70° | 0.060 |
| 4 | C1-N2-C3-S4 71°; N2-C3-S4-C5 -178°; N2-C3-N6-C7 -55°; C3-N6-C8-C9 -70°; C12-C13-O14-C15 154° | 0.127 |
| 5 | C1-N2-C3-S4 48°; N2-C3-S4-C5 -92°; N2-C3-N6-C7 151°; C3-N6-C8-C9 -97°; C12-C13-O14-C15 151° | 0.145 |

CN[C@@H](SC)N(C)[C@H]1CN[C@@H]2C[C@H](OC)[C@@](O)(SC)[C@H]21

| conformer | shape | energy above the lowest (eV) |
| --- | --- | --- |
| 1 | C1-N2-C3-S4 68°; N2-C3-S4-C5 -111°; N2-C3-N6-C7 -61°; C3-N6-C8-C9 148°; C12-C13-O14-C15 143°; hydrogen bond O17-H···O14 2.03 Å | 0.000 |
| 2 | C1-N2-C3-S4 163°; N2-C3-S4-C5 -119°; N2-C3-N6-C7 153°; C3-N6-C8-C9 33°; C12-C13-O14-C15 79°; hydrogen bond O17-H···O14 1.92 Å | 0.021 |
| 3 | C1-N2-C3-S4 -76°; N2-C3-S4-C5 -62°; N2-C3-N6-C7 -92°; C3-N6-C8-C9 81°; C12-C13-O14-C15 77°; hydrogen bond O17-H···O14 2.01 Å | 0.099 |
| 4 | C1-N2-C3-S4 178°; N2-C3-S4-C5 -64°; N2-C3-N6-C7 -55°; C3-N6-C8-C9 94°; C12-C13-O14-C15 -44° | 0.100 |
| 5 | C1-N2-C3-S4 173°; N2-C3-S4-C5 33°; N2-C3-N6-C7 -62°; C3-N6-C8-C9 177°; C12-C13-O14-C15 145°; hydrogen bond O17-H···O14 2.07 Å | 0.117 |

CN[C@@H](SC)N(C)[C@H]1CN[C@@H]2C[C@H](OC)[C@](O)(SC)[C@H]21

| conformer | shape | energy above the lowest (eV) |
| --- | --- | --- |
| 1 | C1-N2-C3-S4 70°; N2-C3-S4-C5 -178°; N2-C3-N6-C7 -75°; C3-N6-C8-C9 156°; C12-C13-O14-C15 72°; hydrogen bond O17-H···N2 1.86 Å | 0.000 |
| 2 | C1-N2-C3-S4 140°; N2-C3-S4-C5 -80°; N2-C3-N6-C7 -61°; C3-N6-C8-C9 130°; C12-C13-O14-C15 71°; hydrogen bond O17-H···N6 1.87 Å | 0.050 |
| 3 | C1-N2-C3-S4 162°; N2-C3-S4-C5 -111°; N2-C3-N6-C7 -57°; C3-N6-C8-C9 141°; C12-C13-O14-C15 -48°; hydrogen bond O17-H···N6 1.88 Å | 0.150 |
| 4 | C1-N2-C3-S4 84°; N2-C3-S4-C5 57°; N2-C3-N6-C7 -161°; C3-N6-C8-C9 119°; C12-C13-O14-C15 -45°; hydrogen bond O17-H···N6 1.91 Å | 0.173 |

CN[C@@H](S[C@@H]1CCSC1)/C(=N/c1cc(Cl)cc(Cl)c1)c1ncn[nH]1

| conformer | shape | energy above the lowest (eV) |
| --- | --- | --- |
| 1 | C1-N2-C3-S4 58°; N2-C3-S4-C5 -102°; C3-S4-C5-C6 -83°; N2-C3-C10-N11 -35°; C10-N11-C12-C13 -88° | 0.000 |
| 2 | C1-N2-C3-S4 56°; N2-C3-S4-C5 41°; C3-S4-C5-C6 -163°; N2-C3-C10-N11 -26°; C10-N11-C12-C13 96° | 0.013 |
| 3 | C1-N2-C3-S4 60°; N2-C3-S4-C5 -140°; C3-S4-C5-C6 -114°; N2-C3-C10-N11 -27°; C10-N11-C12-C13 -83° | 0.032 |
| 4 | C1-N2-C3-S4 68°; N2-C3-S4-C5 -138°; C3-S4-C5-C6 -166°; N2-C3-C10-N11 126°; C10-N11-C12-C13 92°; hydrogen bond N2-H···N21 2.17 Å | 0.036 |

CN[C@@H](S[C@@H]1CCSC1)/C(=N\c1cc(Cl)cc(Cl)c1)c1ncn[nH]1

| conformer | shape | energy above the lowest (eV) |
| --- | --- | --- |
| 1 | C1-N2-C3-S4 64°; N2-C3-S4-C5 -107°; C3-S4-C5-C6 -72°; N2-C3-C10-N11 123°; C10-N11-C12-C13 123°; hydrogen bond N2-H···N21 2.23 Å | 0.000 |
| 2 | C1-N2-C3-S4 176°; N2-C3-S4-C5 -71°; C3-S4-C5-C6 -77°; N2-C3-C10-N11 129°; C10-N11-C12-C13 66°; hydrogen bond N2-H···N21 2.25 Å | 0.037 |
| 3 | C1-N2-C3-S4 176°; N2-C3-S4-C5 -74°; C3-S4-C5-C6 -78°; N2-C3-C10-N11 129°; C10-N11-C12-C13 72°; hydrogen bond N2-H···N21 2.27 Å | 0.038 |
| 4 | C1-N2-C3-S4 165°; N2-C3-S4-C5 31°; C3-S4-C5-C6 -88°; N2-C3-C10-N11 131°; C10-N11-C12-C13 71°; hydrogen bond N2-H···N21 2.21 Å | 0.156 |
| 5 | C1-N2-C3-S4 162°; N2-C3-S4-C5 55°; C3-S4-C5-C6 -139°; N2-C3-C10-N11 133°; C10-N11-C12-C13 79°; hydrogen bond N2-H···N21 2.18 Å | 0.164 |

CN[C@@H](S[C@H]1CCSC1)/C(=N/c1cc(Cl)cc(Cl)c1)c1ncn[nH]1

| conformer | shape | energy above the lowest (eV) |
| --- | --- | --- |
| 1 | C1-N2-C3-S4 67°; N2-C3-S4-C5 -132°; C3-S4-C5-C6 173°; N2-C3-C10-N11 121°; C10-N11-C12-C13 86°; hydrogen bond N2-H···N21 2.18 Å | 0.000 |
| 2 | C1-N2-C3-S4 167°; N2-C3-S4-C5 176°; C3-S4-C5-C6 61°; N2-C3-C10-N11 131°; C10-N11-C12-C13 -114°; hydrogen bond N24-H···N2 2.13 Å | 0.031 |
| 3 | C1-N2-C3-S4 175°; N2-C3-S4-C5 -92°; C3-S4-C5-C6 -69°; N2-C3-C10-N11 -32°; C10-N11-C12-C13 -91° | 0.050 |
| 4 | C1-N2-C3-S4 169°; N2-C3-S4-C5 -162°; C3-S4-C5-C6 163°; N2-C3-C10-N11 124°; C10-N11-C12-C13 64°; hydrogen bond N24-H···N2 2.17 Å | 0.052 |
| 5 | C1-N2-C3-S4 174°; N2-C3-S4-C5 -87°; C3-S4-C5-C6 71°; N2-C3-C10-N11 -31°; C10-N11-C12-C13 -89° | 0.052 |